**Reaction enthalpies from bond strengths, computed (gas phase, 298.15 K, bond dissociation enthalpies in kJ/mol, ±1.9 kJ/mol)**

C=C(C)CC=NC + methane, C -> C=C(C)CC + C=NC; broken C-C in C=C(C)CC=NC 321.3, C-H in methane, C 438.0; formed C-C in C=C(C)CC 319.9, C-H in C=NC 405.5; ΔH 759.3 - 725.4 = 33.9 kJ/mol